Calculated positions (Å), a relaxed molecule. Atoms in the order of the SMILES, hydrogens last

21
C6H12O3
C 0.533 -0.614 -1.569
C -0.074 0.399 -0.600
C 1.036 1.149 0.131
C -0.934 1.391 -1.379
C -0.998 -0.305 0.415
C -0.258 -1.207 1.353
O 0.252 -2.273 1.103
O -0.192 -0.663 2.586
O 0.557 -1.512 3.471
H -0.248 -1.153 -2.105
H 1.149 -1.345 -1.049
H 1.153 -0.097 -2.301
H 1.691 0.466 0.673
H 1.647 1.699 -0.585
H 0.625 1.862 0.847
H -0.329 1.913 -2.120
H -1.373 2.136 -0.714
H -1.744 0.881 -1.902
H -1.726 -0.918 -0.117
H -1.533 0.442 1.001
H 0.766 -2.250 2.859

Bonds of each atom but hydrogen, with their lengths:
C1: C2 1.528, H10 1.090, H11 1.088, H12 1.090
C2: C1 1.528, C3 1.526, C4 1.527, C5 1.543
C3: C2 1.526, H13 1.091, H14 1.090, H15 1.091
C4: C2 1.527, H16 1.090, H17 1.091, H18 1.091
C5: C2 1.543, C6 1.497, H19 1.090, H20 1.090
C6: C5 1.497, O7 1.208, O8 1.349
O7: C6 1.208
O8: C6 1.349, O9 1.437
O9: O8 1.437, H21 0.981

Double bond: C6=O7

SMILES: CC(C)(C)CC(=O)OO